# Calculated conformers (gas phase, atoms numbered as in the SMILES, hydrogens last, machine-learned potential, ±0.1 kcal/mol)

## C[S@@](=O)C[P@@H]O

| conformer | shape | relative energy (kcal/mol) |
| --- | --- | --- |
| 1 | C1-S2-C4-P5 -82°; S2-C4-P5-O6 -55°; C4-P5-O6-H13 47°; hydrogen bond O6-H···O3 1.82 Å | 0.00 |
| 2 | C1-S2-C4-P5 -158°; S2-C4-P5-O6 79°; C4-P5-O6-H13 -66°; hydrogen bond O6-H···O3 2.02 Å | 3.67 |
| 3 | C1-S2-C4-P5 77°; S2-C4-P5-O6 -66°; C4-P5-O6-H13 -131° | 5.04 |
| 4 | C1-S2-C4-P5 -174°; S2-C4-P5-O6 -56°; C4-P5-O6-H13 -132° | 5.59 |
| 5 | C1-S2-C4-P5 75°; S2-C4-P5-O6 86°; C4-P5-O6-H13 -129° | 6.18 |

## C[S@@](=O)C[P@@H]OC(F)(F)F

| conformer | shape | relative energy (kcal/mol) |
| --- | --- | --- |
| 1 | C1-S2-C4-P5 -169°; S2-C4-P5-O6 -55°; C4-P5-O6-C7 -108°; P5-O6-C7-F8 56° | 0.00 |
| 2 | C1-S2-C4-P5 80°; S2-C4-P5-O6 -66°; C4-P5-O6-C7 -112°; P5-O6-C7-F8 175° | 0.63 |
| 3 | C1-S2-C4-P5 -78°; S2-C4-P5-O6 173°; C4-P5-O6-C7 77°; P5-O6-C7-F8 -58° | 0.76 |
| 4 | C1-S2-C4-P5 -60°; S2-C4-P5-O6 93°; C4-P5-O6-C7 79°; P5-O6-C7-F8 -179° | 2.00 |

## C[S@@](=O)C[P@@H][S@@](C)=O

| conformer | shape | relative energy (kcal/mol) |
| --- | --- | --- |
| 1 | C1-S2-C4-P5 -172°; S2-C4-P5-S6 -130°; C4-P5-S6-C7 -85° | 0.00 |
| 2 | C1-S2-C4-P5 88°; S2-C4-P5-S6 -118°; C4-P5-S6-C7 -82° | 0.23 |
| 3 | C1-S2-C4-P5 -177°; S2-C4-P5-S6 -64°; C4-P5-S6-C7 -161° | 0.67 |
| 4 | C1-S2-C4-P5 -61°; S2-C4-P5-S6 116°; C4-P5-S6-C7 -120° | 1.01 |
| 5 | C1-S2-C4-P5 -74°; S2-C4-P5-S6 179°; C4-P5-S6-C7 -177° | 1.12 |

## C[S@@](=O)C[P@H][S@@](C)=O

| conformer | shape | relative energy (kcal/mol) |
| --- | --- | --- |
| 1 | C1-S2-C4-P5 -83°; S2-C4-P5-S6 122°; C4-P5-S6-C7 -161° | 0.00 |
| 2 | C1-S2-C4-P5 -74°; S2-C4-P5-S6 -85°; C4-P5-S6-C7 122° | 0.31 |
| 3 | C1-S2-C4-P5 180°; S2-C4-P5-S6 -84°; C4-P5-S6-C7 -156° | 1.55 |
| 4 | C1-S2-C4-P5 121°; S2-C4-P5-S6 -74°; C4-P5-S6-C7 -156° | 2.43 |

## C[S@](=O)C[P@@H][S@@](C)=O

| conformer | shape | relative energy (kcal/mol) |
| --- | --- | --- |
| 1 | C1-S2-C4-P5 78°; S2-C4-P5-S6 -116°; C4-P5-S6-C7 -86° | 0.00 |
| 2 | C1-S2-C4-P5 -177°; S2-C4-P5-S6 99°; C4-P5-S6-C7 -91° | 1.16 |

## C[S@](=O)C[P@H][S@@](C)=O

| conformer | shape | relative energy (kcal/mol) |
| --- | --- | --- |
| 1 | C1-S2-C4-P5 77°; S2-C4-P5-S6 171°; C4-P5-S6-C7 -161° | 0.00 |
| 2 | C1-S2-C4-P5 66°; S2-C4-P5-S6 -97°; C4-P5-S6-C7 -143° | 0.50 |
| 3 | C1-S2-C4-P5 168°; S2-C4-P5-S6 -94°; C4-P5-S6-C7 112° | 0.69 |
| 4 | C1-S2-C4-P5 168°; S2-C4-P5-S6 144°; C4-P5-S6-C7 -157° | 0.72 |
| 5 | C1-S2-C4-P5 178°; S2-C4-P5-S6 97°; C4-P5-S6-C7 -155° | 1.52 |